Heats of reaction, calculated (gas phase, 298.15 K, ±0.6 kcal/mol)

| reaction | type | ΔH (kcal/mol) | ΔG (kcal/mol) |
| --- | --- | --- | --- |
| N#CCNc1nnns1 + C (methane) ⇌ C#N (hydrogen cyanide) + CCNc1nnns1 | exchange of groups with methane | 2.7 | 2.0 |
| N#CCNc1nnns1 + ClCl (chlorine) ⇌ N#CC(Cl)Nc1nnns1 + Cl (hydrogen chloride) | chlorination of a saturated carbon | -24.9 | -24.3 |
| N#CCc1cccnn1 + O (water) ⇌ NC(=O)Cc1cccnn1 | addition of water to the C≡N bond | -20.4 | -9.0 |
| N#CCc1cccnn1 + C (methane) ⇌ CC#N (acetonitrile) + Cc1cccnn1 | exchange of groups with methane | -0.1 | -1.9 |
| N#CCc1ncns1 + C (methane) ⇌ C#N (hydrogen cyanide) + CCc1ncns1 | exchange of groups with methane | 5.1 | 4.7 |
| N#CCc1nnns1 + ClCl (chlorine) ⇌ N#CC(Cl)c1nnns1 + Cl (hydrogen chloride) | chlorination of a saturated carbon | -19.7 | -19.1 |
| N#CCc1nnns1 + O (water) ⇌ NC(=O)Cc1nnns1 | addition of water to the C≡N bond | -22.8 | -11.5 |
| N#CN1CCCNCC1 + ClCl (chlorine) ⇌ N#CN1CCNCCC1Cl + Cl (hydrogen chloride) | chlorination of a saturated carbon | -30.9 | -30.5 |
| N#CN1CCCNCC1 + O (water) ⇌ NC(=O)N1CCCNCC1 | addition of water to the C≡N bond | -29.1 | -17.2 |
| N#CN1CCCOC1 + ClCl (chlorine) ⇌ N#CN1CCCOC1Cl + Cl (hydrogen chloride) | chlorination of a saturated carbon | -31.9 | -31.4 |
| N#CN1CCCOC1 + ClCl (chlorine) ⇌ N#CN1CCC(Cl)OC1 + Cl (hydrogen chloride) | chlorination of a saturated carbon | -31.1 | -30.6 |